Computed positions (Å), relaxed molecules. Atoms in the order of the SMILES, hydrogens last

CC(=O)CC(=O)OC(=O)Cc1ccccc1:

atom x y z
C1 2.857 -1.266 0.574
C2 1.902 -0.724 1.595
O3 1.680 0.460 1.721
C4 1.221 -1.760 2.471
C5 -0.036 -1.300 3.168
O6 -0.271 -1.518 4.315
O7 -0.948 -0.545 2.457
C8 -0.951 -0.503 1.086
O9 -0.537 -1.391 0.398
C10 -1.582 0.780 0.618
C11 -1.343 1.040 -0.841
C12 -0.089 1.477 -1.267
C13 0.155 1.705 -2.615
C14 -0.854 1.502 -3.551
C15 -2.106 1.069 -3.133
C16 -2.348 0.838 -1.782
H17 2.268 -1.736 -0.216
H18 3.499 -2.033 1.007
H19 3.453 -0.462 0.155
H20 1.915 -2.051 3.261
H21 0.996 -2.646 1.880
H22 -1.173 1.577 1.239
H23 -2.647 0.718 0.845
H24 0.696 1.631 -0.536
H25 1.129 2.046 -2.933
H26 -0.665 1.684 -4.599
H27 -2.894 0.910 -3.855
H28 -3.324 0.499 -1.460

Bonds of each atom but hydrogen, with their lengths:
C1: C2 1.499, H17 1.092, H18 1.090, H19 1.085
C2: C1 1.499, O3 1.211, C4 1.518
O3: C2 1.211
C4: C2 1.518, C5 1.509, H20 1.091, H21 1.089
C5: C4 1.509, O6 1.191, O7 1.381
O6: C5 1.191
O7: C5 1.381, C8 1.372
C8: O7 1.372, O9 1.197, C10 1.504
O9: C8 1.197
C10: C8 1.504, C11 1.501, H22 1.090, H23 1.091
C11: C10 1.501, C12 1.395, C16 1.392
C12: C11 1.395, C13 1.389, H24 1.084
C13: C12 1.389, C14 1.391, H25 1.080
C14: C13 1.391, C15 1.389, H26 1.080
C15: C14 1.389, C16 1.392, H27 1.081
C16: C11 1.392, C15 1.392, H28 1.082

OCC[C@@H](Br)COC(F)(F)F:

atom x y z
O1 2.125 -2.310 0.441
C2 1.046 -2.315 -0.487
C3 0.115 -1.189 -0.099
C4 0.784 0.171 -0.127
Br5 1.275 0.665 -1.956
C6 -0.059 1.263 0.478
O7 -1.337 1.254 -0.170
C8 -2.173 2.225 0.212
F9 -1.696 3.446 -0.050
F10 -3.312 2.074 -0.436
F11 -2.427 2.192 1.528
H12 2.791 -2.928 0.140
H13 0.504 -3.262 -0.446
H14 1.411 -2.166 -1.505
H15 -0.231 -1.361 0.924
H16 -0.759 -1.187 -0.749
H17 1.731 0.135 0.406
H18 -0.197 1.052 1.541
H19 0.410 2.237 0.354

Bonds of each atom but hydrogen, with their lengths:
O1: C2 1.423, H12 0.957
C2: O1 1.423, C3 1.512, H13 1.092, H14 1.092
C3: C2 1.512, C4 1.516, H15 1.094, H16 1.089
C4: C3 1.516, Br5 1.957, C6 1.506, H17 1.087
Br5: C4 1.957
C6: C4 1.506, O7 1.433, H18 1.092, H19 1.088
O7: C6 1.433, C8 1.337
C8: O7 1.337, F9 1.337, F10 1.319, F11 1.341
F9: C8 1.337
F10: C8 1.319
F11: C8 1.341

C/C=C\CC#N:

atom x y z
C1 -1.222 -1.220 -0.692
C2 0.200 -1.210 -0.226
C3 0.850 -0.222 0.389
C4 0.270 1.113 0.773
C5 0.946 2.213 0.078
N6 1.490 3.070 -0.475
H7 -1.776 -2.022 -0.204
H8 -1.263 -1.410 -1.764
H9 -1.741 -0.286 -0.498
H10 0.762 -2.115 -0.424
H11 1.891 -0.364 0.645
H12 -0.793 1.173 0.551
H13 0.386 1.280 1.845

Bonds of each atom but hydrogen, with their lengths:
C1: C2 1.496, H7 1.090, H8 1.089, H9 1.086
C2: C1 1.496, C3 1.333, H10 1.084
C3: C2 1.333, C4 1.505, H11 1.081
C4: C3 1.505, C5 1.466, H12 1.088, H13 1.091
C5: C4 1.466, N6 1.156
N6: C5 1.156

COCC[C@@H](CN)C1CCC1:

atom x y z
C1 -0.344 -1.343 3.804
O2 -0.123 -0.546 2.666
C3 -1.296 -0.410 1.892
C4 -0.988 0.444 0.682
C5 0.122 -0.107 -0.213
C6 -0.163 -1.525 -0.701
N7 -1.420 -1.595 -1.452
C8 0.373 0.835 -1.373
C9 1.614 0.601 -2.266
C10 1.786 2.133 -2.348
C11 0.923 2.249 -1.072
H12 -0.661 -2.353 3.525
H13 -1.110 -0.905 4.453
H14 0.594 -1.401 4.350
H15 -2.087 0.053 2.494
H16 -1.654 -1.405 1.596
H17 -0.703 1.440 1.025
H18 -1.905 0.565 0.097
H19 1.037 -0.157 0.386
H20 0.639 -1.823 -1.377
H21 -0.131 -2.214 0.151
H22 -1.502 -2.494 -1.907
H23 -2.211 -1.521 -0.826
H24 -0.521 0.902 -1.996
H25 2.420 0.146 -1.687
H26 1.482 0.047 -3.193
H27 1.264 2.539 -3.213
H28 2.796 2.535 -2.320
H29 1.546 2.233 -0.175
H30 0.220 3.077 -1.001

Bonds of each atom but hydrogen, with their lengths:
C1: O2 1.407, H12 1.095, H13 1.095, H14 1.087
O2: C1 1.407, C3 1.412
C3: O2 1.412, C4 1.513, H15 1.097, H16 1.098
C4: C3 1.513, C5 1.529, H17 1.091, H18 1.094
C5: C4 1.529, C6 1.526, C8 1.515, H19 1.095
C6: C5 1.526, N7 1.466, H20 1.090, H21 1.096
N7: C6 1.466, H22 1.011, H23 1.011
C8: C5 1.515, C9 1.547, C11 1.547, H24 1.092
C9: C8 1.547, C10 1.544, H25 1.092, H26 1.088
C10: C9 1.544, C11 1.545, H27 1.089, H28 1.087
C11: C8 1.547, C10 1.545, H29 1.092, H30 1.089

C=CCC(=O)CCC(=O)C(=O)O:

atom x y z
C1 2.470 2.800 1.951
C2 2.105 1.578 1.569
C3 0.691 1.099 1.584
C4 0.243 0.496 0.270
O5 1.025 0.114 -0.571
C6 -1.253 0.366 0.071
C7 -1.580 -0.393 -1.197
C8 -1.099 -1.809 -1.132
O9 -0.808 -2.394 -0.111
C10 -1.014 -2.583 -2.455
O11 -1.341 -2.112 -3.507
O12 -0.560 -3.825 -2.299
H13 1.742 3.523 2.296
H14 3.504 3.110 1.929
H15 2.847 0.875 1.214
H16 0.006 1.897 1.874
H17 0.562 0.301 2.325
H18 -1.680 1.370 0.040
H19 -1.675 -0.125 0.951
H20 -1.142 0.072 -2.077
H21 -2.658 -0.428 -1.374
H22 -0.386 -3.934 -1.350

Bonds of each atom but hydrogen, with their lengths:
C1: C2 1.331, H13 1.082, H14 1.080
C2: C1 1.331, C3 1.493, H15 1.082
C3: C2 1.493, C4 1.514, H16 1.091, H17 1.097
C4: C3 1.514, O5 1.210, C6 1.515
O5: C4 1.210
C6: C4 1.515, C7 1.514, H18 1.091, H19 1.093
C7: C6 1.514, C8 1.497, H20 1.087, H21 1.093
C8: C7 1.497, O9 1.212, C10 1.535
O9: C8 1.212
C10: C8 1.535, O11 1.198, O12 1.332
O11: C10 1.198
O12: C10 1.332, H22 0.971

COc1ccc(C[C@@H](O)[C@H](N)O)cc1:

atom x y z
C1 4.161 1.733 2.237
O2 3.807 0.443 1.780
C3 2.522 0.265 1.375
C4 2.201 -1.010 0.909
C5 0.915 -1.286 0.474
C6 -0.084 -0.308 0.490
C7 -1.462 -0.593 -0.040
C8 -1.614 -0.109 -1.481
O9 -0.624 -0.682 -2.327
C10 -2.941 -0.506 -2.115
N11 -4.042 -0.036 -1.332
O12 -3.001 -1.918 -2.274
C13 0.255 0.957 0.959
C14 1.542 1.254 1.403
H15 3.583 2.013 3.120
H16 5.213 1.681 2.496
H17 4.015 2.482 1.456
H18 2.972 -1.768 0.899
H19 0.677 -2.281 0.123
H20 -2.205 -0.084 0.575
H21 -1.665 -1.665 -0.007
H22 -1.542 0.983 -1.504
H23 0.229 -0.584 -1.898
H24 -2.996 -0.027 -3.097
H25 -4.903 -0.163 -1.846
H26 -4.121 -0.591 -0.490
H27 -2.150 -2.183 -2.641
H28 -0.500 1.734 0.988
H29 1.761 2.247 1.764

Bonds of each atom but hydrogen, with their lengths:
C1: O2 1.414, H15 1.092, H16 1.085, H17 1.092
O2: C1 1.414, C3 1.359
C3: O2 1.359, C4 1.395, C14 1.393
C4: C3 1.395, C5 1.385, H18 1.081
C5: C4 1.385, C6 1.398, H19 1.082
C6: C5 1.398, C7 1.504, C13 1.391
C7: C6 1.504, C8 1.528, H20 1.091, H21 1.092
C8: C7 1.528, O9 1.423, C10 1.523, H22 1.095
O9: C8 1.423, H23 0.960
C10: C8 1.523, N11 1.430, O12 1.422, H24 1.094
N11: C10 1.430, H25 1.011, H26 1.012
O12: C10 1.422, H27 0.964
C13: C6 1.391, C14 1.393, H28 1.084
C14: C3 1.393, C13 1.393, H29 1.079

C=C(CO/C=C/SC)OC:

atom x y z
C1 -1.349 1.222 0.129
C2 -0.086 1.490 0.462
C3 0.624 0.924 1.662
O4 -0.066 -0.144 2.279
C5 0.044 -1.363 1.700
C6 0.664 -1.674 0.555
S7 0.811 -3.357 0.088
C8 -0.175 -3.346 -1.425
O9 0.766 2.325 -0.185
C10 0.236 3.003 -1.310
H11 -1.906 0.534 0.743
H12 -1.831 1.658 -0.730
H13 0.712 1.700 2.421
H14 1.630 0.615 1.371
H15 -0.439 -2.120 2.300
H16 1.123 -0.930 -0.081
H17 -1.214 -3.118 -1.202
H18 -0.105 -4.341 -1.859
H19 0.221 -2.621 -2.133
H20 1.037 3.622 -1.697
H21 -0.610 3.628 -1.020
H22 -0.085 2.293 -2.073

Bonds of each atom but hydrogen, with their lengths:
C1: C2 1.333, H11 1.077, H12 1.077
C2: C1 1.333, C3 1.505, O9 1.357
C3: C2 1.505, O4 1.413, H13 1.089, H14 1.092
O4: C3 1.413, C5 1.354
C5: O4 1.354, C6 1.339, H15 1.080
C6: C5 1.339, S7 1.753, H16 1.081
S7: C6 1.753, C8 1.806
C8: S7 1.806, H17 1.087, H18 1.088, H19 1.088
O9: C2 1.357, C10 1.416
C10: O9 1.416, H20 1.084, H21 1.091, H22 1.091

Cc1ccc(CC(=O)NCCC(=O)O)cc1:

atom x y z
C1 0.578 -1.210 -3.745
C2 -0.162 -0.968 -2.460
C3 -0.025 -1.850 -1.384
C4 -0.715 -1.647 -0.199
C5 -1.568 -0.549 -0.052
C6 -2.242 -0.294 1.275
C7 -1.162 -0.025 2.307
O8 -0.792 -0.869 3.106
N9 -0.594 1.210 2.220
C10 0.712 1.434 2.810
C11 1.809 0.764 1.994
C12 1.860 1.296 0.590
O13 1.204 2.215 0.164
O14 2.741 0.625 -0.172
C15 -1.706 0.332 -1.119
C16 -1.011 0.123 -2.308
H17 1.622 -1.459 -3.556
H18 0.140 -2.044 -4.295
H19 0.547 -0.333 -4.388
H20 0.635 -2.703 -1.476
H21 -0.587 -2.331 0.630
H22 -2.803 -1.162 1.610
H23 -2.917 0.558 1.195
H24 -0.779 1.734 1.379
H25 0.704 1.022 3.815
H26 0.878 2.506 2.868
H27 1.642 -0.313 1.949
H28 2.791 0.913 2.448
H29 2.689 1.017 -1.054
H30 -2.356 1.193 -1.023
H31 -1.131 0.823 -3.125

Bonds of each atom but hydrogen, with their lengths:
C1: C2 1.502, H17 1.090, H18 1.091, H19 1.088
C2: C1 1.502, C3 1.398, C16 1.391
C3: C2 1.398, C4 1.386, H20 1.082
C4: C3 1.386, C5 1.398, H21 1.082
C5: C4 1.398, C6 1.510, C15 1.391
C6: C5 1.510, C7 1.518, H22 1.086, H23 1.090
C7: C6 1.518, O8 1.220, N9 1.362
O8: C7 1.220
N9: C7 1.362, C10 1.450, H24 1.008
C10: N9 1.450, C11 1.523, H25 1.086, H26 1.086
C11: C10 1.523, C12 1.502, H27 1.091, H28 1.092
C12: C11 1.502, O13 1.207, O14 1.344
O13: C12 1.207
O14: C12 1.344, H29 0.967
C15: C5 1.391, C16 1.393, H30 1.083
C16: C2 1.391, C15 1.393, H31 1.083